## Calculated reaction enthalpies from bond strengths (isolated molecules, 298.15 K, bond dissociation enthalpies in kJ/mol, from a machine-learned potential, ±2 kJ/mol)

C#Cc1cccc(S(N)(=O)=O)c1 + Cl (hydrogen chloride) -> C#Cc1cc(Cl)cc(S(N)(=O)=O)c1 + [H][H] (hydrogen)
Broken: C-H in C#Cc1cccc(S(N)(=O)=O)c1 474, Cl-H in Cl (hydrogen chloride) 431
Formed: C-Cl in C#Cc1cc(Cl)cc(S(N)(=O)=O)c1 403, H-H in [H][H] (hydrogen) 435
ΔH = 905 - 838 = 67 kJ/mol